Computed enthalpies of homolysis (gas phase, 298.15 K, some bonds left out, machine-learned potential, ±2 kJ/mol)

**COC(=O)C=CC(=O)OCN(C)C**

bond: radicals formed | enthalpy of homolysis (kJ/mol)
- C-O: [CH3] + CN(C)COC(=O)C=CC([O])=O | 371.2
- C-O: C[O] + CN(C)COC(=O)C=C[C]=O | 421.6
- C-C: CO[C]=O + [CH]=CC(=O)OCN(C)C | 443.5
- C-C: [CH]=CC(=O)OC + CN(C)CO[C]=O | 433.4
- C-O: COC(=O)C=C[C]=O + CN(C)C[O] | 377.4
- C-O: COC(=O)C=CC([O])=O + [CH2]N(C)C | 363.8
- C-N: [CH2]OC(=O)C=CC(=O)OC + C[N]C | 349.8
- C-N: C[N]COC(=O)C=CC(=O)OC + [CH3] | 343.2
- C-H: [CH2]OC(=O)C=CC(=O)OCN(C)C + [H] | 414.8
- C-H: COC(=O)[C]=CC(=O)OCN(C)C + [H] | 478.0
- C-H: COC(=O)C=[C]C(=O)OCN(C)C + [H] | 470.1
- C-H: COC(=O)C=CC(=O)O[CH]N(C)C + [H] | 399.1
- C-H: [CH2]N(C)COC(=O)C=CC(=O)OC + [H] | 392.4

**O=CC1CCCC([N+](=O)[O-])N1**

- C-C: [CH]=O + O=[N+]([O-])C1CCC[CH]N1 | 325.2
- C-H: O=[C]C1CCCC([N+](=O)[O-])N1 + [H] | 378.1
- C-H: O=CC1[CH]CCC([N+](=O)[O-])N1 + [H] | 422.8
- C-H: O=CC1C[CH]CC([N+](=O)[O-])N1 + [H] | 417.6
- N-H: O=CC1CCCC([N+](=O)[O-])[N]1 + [H] | 423.0
- C-N: O=CC1CCC[CH]N1 + O=[N+][O-] | 252.7

**C=CCNC(=O)NCSC**

- C-C: [CH]=C + [CH2]NC(=O)NCSC | 393.8
- C-N: [CH2]C=C + CSCNC([NH])=O | 318.6
- C-N: C=CC[NH] + CSCN[C]=O | 396.2
- C-N: C=CCN[C]=O + CSC[NH] | 395.2
- C-N: C=CCNC([NH])=O + [CH2]SC | 352.3
- C-S: [CH2]NC(=O)NCC=C + C[S] | 287.3
- C-S: C=CCNC(=O)NC[S] + [CH3] | 312.5
- C-H: [CH]=CCNC(=O)NCSC + [H] | 467.1
- C-H: C=[C]CNC(=O)NCSC + [H] | 457.1
- C-H: C=C[CH]NC(=O)NCSC + [H] | 331.1
- N-H: C=CC[N]C(=O)NCSC + [H] | 429.5
- N-H: C=CCNC(=O)[N]CSC + [H] | 424.4
- C-H: C=CCNC(=O)N[CH]SC + [H] | 386.6
- C-H: [CH2]SCNC(=O)NCC=C + [H] | 393.2